**Tautomeric equilibria (computed, isolated molecules, 298.15 K, from a machine-learned potential, ±2 kJ/mol)**

{"tautomer_a": "CN(C)C(O)=CCN", "tautomer_b": "CN(C)C(=O)CCN", "delta_h_a_to_b_kj_per_mol": -84, "delta_g_a_to_b_kj_per_mol": -89, "b_at_equilibrium": ">99"}
{"tautomer_a": "SC1=NC(=Cc2ccccc2)SC1", "tautomer_b": "Sc1csc(Cc2ccccc2)n1", "delta_h_a_to_b_kj_per_mol": -40, "delta_g_a_to_b_kj_per_mol": -43, "b_at_equilibrium": ">99"}
{"tautomer_a": "S=C1CSC(=Cc2ccccc2)N1", "tautomer_b": "Sc1csc(Cc2ccccc2)n1", "delta_h_a_to_b_kj_per_mol": -21, "delta_g_a_to_b_kj_per_mol": -24, "b_at_equilibrium": ">99"}
{"tautomer_a": "S=C1CSC(Cc2ccccc2)=N1", "tautomer_b": "Sc1csc(Cc2ccccc2)n1", "delta_h_a_to_b_kj_per_mol": -32, "delta_g_a_to_b_kj_per_mol": -35, "b_at_equilibrium": ">99"}
{"tautomer_a": "SC1=CSC(=Cc2ccccc2)N1", "tautomer_b": "Sc1csc(Cc2ccccc2)n1", "delta_h_a_to_b_kj_per_mol": -71, "delta_g_a_to_b_kj_per_mol": -73, "b_at_equilibrium": ">99"}